# Reaction thermochemistry, computed (isolated molecules, 298.15 K, ±5 kJ/mol)

{"reaction": "Cc1nnc(C(F)(F)Nc2nccc3ccncc23)o1 + chlorine (ClCl) ⇌ Cc1nnc(C(F)(F)Nc2nccc3c(Cl)cncc23)o1 + hydrogen chloride (Cl)", "reaction_enthalpy_kj_per_mol": -117.8, "gibbs_energy_of_reaction_kj_per_mol": -114.7}
{"reaction": "Cc1nnc(C(F)(F)Nc2nccc3ccncc23)o1 + nitric acid (O[N+](=O)[O-]) ⇌ Cc1nnc(C(F)(F)Nc2nccc3c([N+](=O)[O-])cncc23)o1 + water (O)", "reaction_enthalpy_kj_per_mol": -101.9, "gibbs_energy_of_reaction_kj_per_mol": -95.1}
{"reaction": "Cc1nnc(C(F)(F)Nc2nccc3ccncc23)o1 + chlorine (ClCl) ⇌ Cc1nnc(C(F)(F)Nc2nc(Cl)cc3ccncc23)o1 + hydrogen chloride (Cl)", "reaction_enthalpy_kj_per_mol": -127.6, "gibbs_energy_of_reaction_kj_per_mol": -125.1}
{"reaction": "Cc1nnc(C(F)(F)Nc2nccc3ccncc23)o1 + methane (C) ⇌ Cc1nnc(C)o1 + FC(F)Nc1nccc2ccncc12", "reaction_enthalpy_kj_per_mol": -20.0, "gibbs_energy_of_reaction_kj_per_mol": -33.5}
{"reaction": "Cc1nnc(C(F)(F)Nc2nccc3ccncc23)o1 + nitric acid (O[N+](=O)[O-]) ⇌ Cc1nnc(C(F)(F)Nc2ncc([N+](=O)[O-])c3ccncc23)o1 + water (O)", "reaction_enthalpy_kj_per_mol": -107.5, "gibbs_energy_of_reaction_kj_per_mol": -101.0}
{"reaction": "Cc1nnc(C(F)(F)Nc2nccc3ccncc23)o1 + chlorine (ClCl) ⇌ FC(F)(Nc1nccc2ccncc12)c1nnc(CCl)o1 + hydrogen chloride (Cl)", "reaction_enthalpy_kj_per_mol": -95.4, "gibbs_energy_of_reaction_kj_per_mol": -91.4}